Computed vibrations (gas phase, harmonic)

OC=C=CCF, C4H5FO

Harmonic vibrations (cm^-1): 60, 135, 188, 250, 412, 438, 500, 628, 794, 893, 948, 1037, 1049, 1123, 1192, 1263, 1281, 1356, 1412, 1491, 1515, 2031, 3061, 3125, 3145, 3214, 3826
Zero-point energy: 217.5 kJ/mol
Entropy at 298.15 K (vibrations below 60 cm^-1 counted as 60): 340.8 J/(mol K)
Rotational constants (GHz): 11.529, 1.399, 1.323

OC=C=CCO, C4H6O2

Harmonic vibrations (cm^-1): 84, 128, 174, 242, 309, 349, 450, 585, 695, 765, 864, 902, 1019, 1025, 1133, 1185, 1237, 1279, 1323, 1371, 1436, 1487, 1513, 2026, 2998, 3074, 3136, 3209, 3795, 3820
Zero-point energy: 248.9 kJ/mol
Entropy at 298.15 K (vibrations below 60 cm^-1 counted as 60): 344.2 J/(mol K)
Rotational constants (GHz): 8.093, 1.872, 1.641

OCC=C=CB(O)O, C4H7BO3

Harmonic vibrations (cm^-1): 43, 58, 91, 152, 200, 287, 331, 398, 408, 528, 545, 574, 631, 707, 734, 804, 882, 899, 1010, 1028, 1046, 1076, 1138, 1208, 1234, 1334, 1375, 1413, 1428, 1468, 1515, 2000, 3007, 3090, 3149, 3156, 3820, 3846, 3858
Zero-point energy: 301.9 kJ/mol
Entropy at 298.15 K (vibrations below 60 cm^-1 counted as 60): 395.9 J/(mol K)
Rotational constants (GHz): 4.381, 0.945, 0.907

OCC=C=CBr, C4H5BrO

Harmonic vibrations (cm^-1): 49, 121, 177, 207, 335, 386, 484, 540, 686, 720, 863, 931, 1066, 1071, 1133, 1204, 1226, 1349, 1409, 1430, 1513, 2016, 3044, 3108, 3158, 3223, 3835
Zero-point energy: 211.0 kJ/mol
Entropy at 298.15 K (vibrations below 60 cm^-1 counted as 60): 362.0 J/(mol K)
Rotational constants (GHz): 6.832, 0.752, 0.699

OCC=C=CCCl, C5H7ClO

Harmonic vibrations (cm^-1): 44, 67, 117, 180, 211, 306, 338, 466, 528, 556, 706, 772, 885, 898, 944, 1043, 1063, 1088, 1150, 1192, 1206, 1279, 1312, 1369, 1417, 1462, 1492, 1514, 2025, 3042, 3096, 3108, 3158, 3161, 3172, 3838
Zero-point energy: 288.3 kJ/mol
Entropy at 298.15 K (vibrations below 60 cm^-1 counted as 60): 382.8 J/(mol K)
Rotational constants (GHz): 5.846, 0.704, 0.662

OCC=C=Cc1ccncc1, C9H9NO

Harmonic vibrations (cm^-1): 38, 55, 68, 126, 168, 271, 308, 331, 384, 420, 443, 532, 553, 640, 676, 733, 769, 837, 844, 880, 900, 930, 980, 1004, 1007, 1062, 1065, 1089, 1106, 1129, 1202, 1220, 1240, 1260, 1302, 1352, 1374, 1415, 1436, 1466, 1512, 1532, 1608, 1644, 2008, 3042, 3106, 3150, 3152, 3172, 3174, 3191, 3195, 3837
Zero-point energy: 418.3 kJ/mol
Entropy at 298.15 K (vibrations below 60 cm^-1 counted as 60): 422.9 J/(mol K)
Rotational constants (GHz): 3.712, 0.431, 0.398